Conformers, computed (isolated molecules, atoms numbered as in the SMILES, hydrogens last, ±0.1 kcal/mol)

NS(=O)(=O)c1cncc(B(O)O)c1:

conformer	shape	ΔE (kcal/mol)
1	H14-N1-S2-O3 -131°; N1-S2-C5-C6 -91°; C8-C9-B10-O11 175°; C9-B10-O11-H18 179°; C9-B10-O12-H19 -2°	0.00
2	H14-N1-S2-O3 0°; N1-S2-C5-C6 -93°; C8-C9-B10-O11 -180°; C9-B10-O11-H18 180°; C9-B10-O12-H19 -179°	1.36
3	H14-N1-S2-O3 -48°; N1-S2-C5-C6 -91°; C8-C9-B10-O11 -3°; C9-B10-O11-H18 179°; C9-B10-O12-H19 179°	1.46
4	H14-N1-S2-O3 -46°; N1-S2-C5-C6 88°; C8-C9-B10-O11 150°; C9-B10-O11-H18 -6°; C9-B10-O12-H19 -5°	3.36

CC#C[C@H]1C(=O)N[C@H]1NC(C)=O:

conformer	shape	ΔE (kcal/mol)
1	N7-C8-N9-C10 -67°; C8-N9-C10-C11 177°	0.00
2	N7-C8-N9-C10 -68°; C8-N9-C10-C11 177°	0.01
3	N7-C8-N9-C10 -68°; C8-N9-C10-C11 178°	0.04

CC#C[C@H]1C(=O)N[C@@H]1NC(C)=O:

conformer	shape	ΔE (kcal/mol)
1	N7-C8-N9-C10 69°; C8-N9-C10-C11 -174°	0.00
2	N7-C8-N9-C10 68°; C8-N9-C10-C11 -173°	0.06
3	N7-C8-N9-C10 -59°; C8-N9-C10-C11 -180°	2.22
4	N7-C8-N9-C10 -60°; C8-N9-C10-C11 -177°	2.24
5	N7-C8-N9-C10 165°; C8-N9-C10-C11 -12°	2.43

CC(C)CN[C@H]1C[C@H](C(F)(F)F)[C@H]1OC(F)(F)F:

conformer	shape	ΔE (kcal/mol)
1	C1-C2-C4-N5 -172°; C2-C4-N5-C6 -176°; C4-N5-C6-C7 86°; C7-C8-C9-F10 -52°; C8-C13-O14-C15 -167°	0.00
2	C1-C2-C4-N5 -60°; C2-C4-N5-C6 -175°; C4-N5-C6-C7 85°; C7-C8-C9-F10 -52°; C8-C13-O14-C15 -168°	0.39
3	C1-C2-C4-N5 55°; C2-C4-N5-C6 60°; C4-N5-C6-C7 81°; C7-C8-C9-F10 -53°; C8-C13-O14-C15 -167°	0.59
4	C1-C2-C4-N5 -174°; C2-C4-N5-C6 177°; C4-N5-C6-C7 -177°; C7-C8-C9-F10 -50°; C8-C13-O14-C15 -96°	0.78
5	C1-C2-C4-N5 67°; C2-C4-N5-C6 70°; C4-N5-C6-C7 167°; C7-C8-C9-F10 -51°; C8-C13-O14-C15 -97°	1.17

C#CCCC(=O)C(=O)CN:

conformer	shape	ΔE (kcal/mol)
1	C2-C3-C4-C5 179°; C3-C4-C5-O6 -1°; C4-C5-C7-O8 -3°; C5-C7-C9-N10 179°; C7-C9-N10-H18 56°	0.00
2	C2-C3-C4-C5 70°; C3-C4-C5-O6 14°; C4-C5-C7-O8 -2°; C5-C7-C9-N10 -180°; C7-C9-N10-H18 58°	0.45
3	C2-C3-C4-C5 -178°; C3-C4-C5-O6 2°; C4-C5-C7-O8 5°; C5-C7-C9-N10 169°; C7-C9-N10-H18 155°	0.57
4	C2-C3-C4-C5 47°; C3-C4-C5-O6 -132°; C4-C5-C7-O8 25°; C5-C7-C9-N10 -179°; C7-C9-N10-H18 -56°	0.58
5	C2-C3-C4-C5 -71°; C3-C4-C5-O6 -14°; C4-C5-C7-O8 -2°; C5-C7-C9-N10 -169°; C7-C9-N10-H18 -34°	1.00

NC/C=C(\O)COc1ccccc1:

conformer	shape	ΔE (kcal/mol)
1	H14-N1-C2-C3 -70°; N1-C2-C3-C4 -33°; C3-C4-O5-H19 10°; C3-C4-C6-O7 -7°; C4-C6-O7-C8 -81°; hydrogen bond O5-H···N1 1.84 Å	0.00
2	H14-N1-C2-C3 172°; N1-C2-C3-C4 -34°; C3-C4-O5-H19 11°; C3-C4-C6-O7 3°; C4-C6-O7-C8 179°; hydrogen bond O5-H···N1 1.84 Å	0.19
3	H14-N1-C2-C3 -171°; N1-C2-C3-C4 34°; C3-C4-O5-H19 -9°; C3-C4-C6-O7 -112°; C4-C6-O7-C8 -179°; hydrogen bond O5-H···N1 1.85 Å	1.44
4	H14-N1-C2-C3 -66°; N1-C2-C3-C4 -38°; C3-C4-O5-H19 14°; C3-C4-C6-O7 -116°; C4-C6-O7-C8 58°; hydrogen bond O5-H···N1 1.85 Å	2.05